**Calculated bond strengths (gas phase, 298.15 K, ±0.02 eV)**

**COC(=O)c1ccc(N)nn1**

bond: radicals formed | bond dissociation enthalpy (eV)
C-O: methyl radical, [CH3] + Nc1ccc(C([O])=O)nn1 | 3.811
C-O: methoxy radical, C[O] + Nc1ccc([C]=O)nn1 | 4.346
C-C: CO[C]=O + Nc1cc[c]nn1 | 4.459
C-N: COC(=O)c1cc[c]nn1 + amino radical, [NH2] | 4.683
C-H: [CH2]OC(=O)c1ccc(N)nn1 + hydrogen atom, [H] | 4.301
C-H: COC(=O)c1[c]cc(N)nn1 + hydrogen atom, [H] | 4.921
C-H: COC(=O)c1c[c]c(N)nn1 + hydrogen atom, [H] | 4.815
N-H: COC(=O)c1ccc([NH])nn1 + hydrogen atom, [H] | 4.227

**COC(=O)c1ccc(NC(C)=O)nn1**

C-O: methyl radical, [CH3] + CC(=O)Nc1ccc(C([O])=O)nn1 | 3.829
C-O: methoxy radical, C[O] + CC(=O)Nc1ccc([C]=O)nn1 | 4.366
C-C: CO[C]=O + CC(=O)Nc1cc[c]nn1 | 4.442
C-N: COC(=O)c1cc[c]nn1 + CC([NH])=O | 4.906
C-N: COC(=O)c1ccc([NH])nn1 + acetyl radical, C[C]=O | 3.863
C-C: COC(=O)c1ccc(N[C]=O)nn1 + methyl radical, [CH3] | 3.890
C-H: [CH2]OC(=O)c1ccc(NC(C)=O)nn1 + hydrogen atom, [H] | 4.306
C-H: COC(=O)c1[c]cc(NC(C)=O)nn1 + hydrogen atom, [H] | 4.942
C-H: COC(=O)c1c[c]c(NC(C)=O)nn1 + hydrogen atom, [H] | 4.904
N-H: COC(=O)c1ccc([N]C(C)=O)nn1 + hydrogen atom, [H] | 4.552
C-H: [CH2]C(=O)Nc1ccc(C(=O)OC)nn1 + hydrogen atom, [H] | 4.248

**COC(=O)c1ccc(OC(C)=O)nn1**

C-O: methyl radical, [CH3] + CC(=O)Oc1ccc(C([O])=O)nn1 | 3.852
C-O: methoxy radical, C[O] + CC(=O)Oc1ccc([C]=O)nn1 | 4.385
C-C: CO[C]=O + CC(=O)Oc1cc[c]nn1 | 4.409
C-O: COC(=O)c1cc[c]nn1 + CC([O])=O | 4.296
C-O: COC(=O)c1ccc([O])nn1 + acetyl radical, C[C]=O | 3.616
C-C: COC(=O)c1ccc(O[C]=O)nn1 + methyl radical, [CH3] | 4.053
C-H: [CH2]OC(=O)c1ccc(OC(C)=O)nn1 + hydrogen atom, [H] | 4.312
C-H: COC(=O)c1[c]cc(OC(C)=O)nn1 + hydrogen atom, [H] | 4.943
C-H: COC(=O)c1c[c]c(OC(C)=O)nn1 + hydrogen atom, [H] | 4.888
C-H: [CH2]C(=O)Oc1ccc(C(=O)OC)nn1 + hydrogen atom, [H] | 4.275

**COC(=O)c1ccc([N+](=O)[O-])nn1**

C-O: methyl radical, [CH3] + [O]C(=O)c1ccc([N+](=O)[O-])nn1 | 3.917
C-O: methoxy radical, C[O] + O=[C]c1ccc([N+](=O)[O-])nn1 | 4.435
C-C: CO[C]=O + O=[N+]([O-])c1cc[c]nn1 | 4.405
C-H: [CH2]OC(=O)c1ccc([N+](=O)[O-])nn1 + hydrogen atom, [H] | 4.325
C-H: COC(=O)c1[c]cc([N+](=O)[O-])nn1 + hydrogen atom, [H] | 4.978
C-H: COC(=O)c1c[c]c([N+](=O)[O-])nn1 + hydrogen atom, [H] | 4.958
C-N: COC(=O)c1cc[c]nn1 + O=[N+][O-] | 2.784

**COC(=O)c1cccnn1**

C-O: methyl radical, [CH3] + [O]C(=O)c1cccnn1 | 3.849
C-O: methoxy radical, C[O] + O=[C]c1cccnn1 | 4.386
C-C: CO[C]=O + [c]1cccnn1 | 4.369
C-H: [CH2]OC(=O)c1cccnn1 + hydrogen atom, [H] | 4.311
C-H: COC(=O)c1[c]ccnn1 + hydrogen atom, [H] | 4.919
C-H: COC(=O)c1c[c]cnn1 + hydrogen atom, [H] | 4.847
C-H: COC(=O)c1cc[c]nn1 + hydrogen atom, [H] | 4.742

**COc1ccc(Br)nn1**

C-O: methyl radical, [CH3] + [O]c1ccc(Br)nn1 | 3.308
C-O: methoxy radical, C[O] + Brc1cc[c]nn1 | 4.594
C-Br: COc1cc[c]nn1 + bromine atom, [Br] | 3.379
C-H: [CH2]Oc1ccc(Br)nn1 + hydrogen atom, [H] | 4.310
C-H: COc1[c]cc(Br)nn1 + hydrogen atom, [H] | 4.905
C-H: COc1c[c]c(Br)nn1 + hydrogen atom, [H] | 4.895

**COc1ccc(C#N)nn1**

C-O: methyl radical, [CH3] + N#Cc1ccc([O])nn1 | 3.405
C-O: methoxy radical, C[O] + N#Cc1cc[c]nn1 | 4.658
C-C: COc1cc[c]nn1 + [C]#N | 5.509
C-H: [CH2]Oc1ccc(C#N)nn1 + hydrogen atom, [H] | 4.323
C-H: COc1[c]cc(C#N)nn1 + hydrogen atom, [H] | 4.928
C-H: COc1c[c]c(C#N)nn1 + hydrogen atom, [H] | 4.906

**COc1ccc(C(=O)O)nn1**

C-O: methyl radical, [CH3] + [O]c1ccc(C(=O)O)nn1 | 3.441
C-O: methoxy radical, C[O] + O=C(O)c1cc[c]nn1 | 4.655
C-C: COc1cc[c]nn1 + O=[C]O | 4.531
C-O: COc1ccc([C]=O)nn1 + hydroxyl radical, [OH] | 4.893
C-H: [CH2]Oc1ccc(C(=O)O)nn1 + hydrogen atom, [H] | 4.323
C-H: COc1[c]cc(C(=O)O)nn1 + hydrogen atom, [H] | 4.945
C-H: COc1c[c]c(C(=O)O)nn1 + hydrogen atom, [H] | 4.983
O-H: COc1ccc(C([O])=O)nn1 + hydrogen atom, [H] | 4.920